## Bond dissociation enthalpies, calculated (isolated molecules, 298.15 K, some bonds left out, ±0.6 kcal/mol)

### O=[N+]([O-])C1CCCC(CO)O1

{"bond": "C-N", "radicals_formed": "O=[N+][O-] + OCC1CCC[CH]O1", "bond_dissociation_enthalpy_kcal_per_mol": 60.0}
{"bond": "C-C", "radicals_formed": "O=[N+]([O-])C1CCC[CH]O1 + [CH2]O", "bond_dissociation_enthalpy_kcal_per_mol": 87.7}
{"bond": "C-O", "radicals_formed": "[CH2]C1CCCC([N+](=O)[O-])O1 + [OH] (hydroxyl radical)", "bond_dissociation_enthalpy_kcal_per_mol": 96.3}
{"bond": "C-H", "radicals_formed": "O=[N+]([O-])C1CCC[C](CO)O1 + [H] (hydrogen atom)", "bond_dissociation_enthalpy_kcal_per_mol": 97.3}
{"bond": "C-H", "radicals_formed": "O=[N+]([O-])C1CCCC([CH]O)O1 + [H] (hydrogen atom)", "bond_dissociation_enthalpy_kcal_per_mol": 97.8}
{"bond": "C-H", "radicals_formed": "O=[N+]([O-])C1C[CH]CC(CO)O1 + [H] (hydrogen atom)", "bond_dissociation_enthalpy_kcal_per_mol": 99.7}
{"bond": "C-H", "radicals_formed": "O=[N+]([O-])C1CC[CH]C(CO)O1 + [H] (hydrogen atom)", "bond_dissociation_enthalpy_kcal_per_mol": 101.0}
{"bond": "O-H", "radicals_formed": "[O]CC1CCCC([N+](=O)[O-])O1 + [H] (hydrogen atom)", "bond_dissociation_enthalpy_kcal_per_mol": 106.7}

### C=C(COC=CC(=O)O)c1ccc(Cl)cc1

{"bond": "C-O", "radicals_formed": "[CH2]C(=C)c1ccc(Cl)cc1 + [O]C=CC(=O)O", "bond_dissociation_enthalpy_kcal_per_mol": 54.3}
{"bond": "C-H", "radicals_formed": "C=C([CH]OC=CC(=O)O)c1ccc(Cl)cc1 + [H] (hydrogen atom)", "bond_dissociation_enthalpy_kcal_per_mol": 84.3}
{"bond": "C-C", "radicals_formed": "C=[C]c1ccc(Cl)cc1 + [CH2]OC=CC(=O)O", "bond_dissociation_enthalpy_kcal_per_mol": 91.6}
{"bond": "C-Cl", "radicals_formed": "C=C(COC=CC(=O)O)c1cc[c]cc1 + [Cl] (chlorine atom)", "bond_dissociation_enthalpy_kcal_per_mol": 97.1}
{"bond": "C-O", "radicals_formed": "C=C(C[O])c1ccc(Cl)cc1 + [CH]=CC(=O)O", "bond_dissociation_enthalpy_kcal_per_mol": 105.1}
{"bond": "C-O", "radicals_formed": "C=C(COC=C[C]=O)c1ccc(Cl)cc1 + [OH] (hydroxyl radical)", "bond_dissociation_enthalpy_kcal_per_mol": 107.9}
{"bond": "C-C", "radicals_formed": "[CH]=COCC(=C)c1ccc(Cl)cc1 + O=[C]O", "bond_dissociation_enthalpy_kcal_per_mol": 108.1}
{"bond": "O-H", "radicals_formed": "C=C(COC=CC([O])=O)c1ccc(Cl)cc1 + [H] (hydrogen atom)", "bond_dissociation_enthalpy_kcal_per_mol": 109.5}
{"bond": "C-H", "radicals_formed": "C=C(CO[C]=CC(=O)O)c1ccc(Cl)cc1 + [H] (hydrogen atom)", "bond_dissociation_enthalpy_kcal_per_mol": 110.7}
{"bond": "C-H", "radicals_formed": "C=C(COC=CC(=O)O)c1[c]cc(Cl)cc1 + [H] (hydrogen atom)", "bond_dissociation_enthalpy_kcal_per_mol": 112.1}
{"bond": "C-H", "radicals_formed": "[CH]=C(COC=CC(=O)O)c1ccc(Cl)cc1 + [H] (hydrogen atom)", "bond_dissociation_enthalpy_kcal_per_mol": 112.2}
{"bond": "C-H", "radicals_formed": "C=C(COC=[C]C(=O)O)c1ccc(Cl)cc1 + [H] (hydrogen atom)", "bond_dissociation_enthalpy_kcal_per_mol": 113.6}
{"bond": "C-H", "radicals_formed": "C=C(COC=CC(=O)O)c1c[c]c(Cl)cc1 + [H] (hydrogen atom)", "bond_dissociation_enthalpy_kcal_per_mol": 114.4}
{"bond": "C-C", "radicals_formed": "C=[C]COC=CC(=O)O + Clc1cc[c]cc1", "bond_dissociation_enthalpy_kcal_per_mol": 115.6}